Geometry, calculated (gas phase, Å, at the energy minimum)

**CO[C@@]1(OC[C@H](N)S(N)(=O)=O)C[C@@H](N)[C@H](Cl)C1, C8H18ClN3O4S**

Rotational constants (GHz): 0.522, 0.268, 0.219

35
CO[C@@]1(OC[C@H](N)S(N)(=O)=O)C[C@@H](N)[C@H](Cl)C1
H -0.0040 1.7720 -0.2300
N 1.9351 -1.8989 1.7393
C 2.0686 -0.5060 1.4426
H 1.8057 0.8499 -0.2087
H -2.9072 0.5875 -2.2182
H -1.5303 -1.7349 -0.8146
C -2.0630 1.0300 -0.3087
C -1.4988 -0.9403 -1.5570
C -0.2119 -0.1098 -1.3497
O 0.5078 -0.7760 -0.3219
H -1.5507 -1.3859 -2.5465
H 2.1278 -2.0867 2.7134
H -3.7835 2.0020 0.1408
H 3.0801 -0.1636 1.6676
C 1.0592 -1.1687 -3.0569
H 1.8406 -0.8947 -3.7589
H -2.4515 2.8713 0.4572
C -0.6893 1.2816 -0.9183
H -0.8008 1.9067 -1.8047
Cl -4.1318 -0.7394 -0.7452
O -0.2932 0.0096 2.5758
H 0.2676 -1.6928 -3.5944
H 1.4681 -1.8328 -2.2948
N 1.7237 0.3045 3.9704
H -1.9377 0.5072 0.6468
H 2.2519 1.1133 4.2667
C 1.7741 -0.2218 -0.0181
S 1.0284 0.5495 2.4919
N -2.8646 2.2380 -0.2157
H 2.5523 -0.7039 -0.6146
H 1.0235 0.0368 4.6477
H 0.9946 -2.2053 1.5243
O 1.2524 1.9089 2.0963
C -2.6321 0.0485 -1.3134
O 0.5886 0.0441 -2.4904

**COC1(OC[C@@]23CCC[C@@H]4NCCC[C@@]42NCSCC3)CC1, C17H30N2O2S**

Rotational constants (GHz): 0.351, 0.239, 0.198

52
COC1(OC[C@@]23CCC[C@@H]4NCCC[C@@]42NCSCC3)CC1
H -1.6594 -1.3123 -2.9945
C 0.9556 -0.2793 0.4503
H 3.7010 -1.7757 2.0082
H -0.3747 0.2217 2.9279
C 2.6026 0.9459 -1.0146
H 2.6082 0.4302 1.6893
N 1.5123 0.0105 -0.8831
H -5.0944 1.7926 -1.5831
C -0.9732 0.3300 2.0182
H 2.7628 2.3833 1.3243
H -2.3603 -0.8980 0.9136
H -1.7053 1.1141 2.2294
H -4.1360 0.7526 -0.5038
O -3.1633 1.5900 -2.1376
C 2.2407 -2.9086 0.9067
C -0.9190 1.3412 -0.2861
H -0.1159 0.6748 -3.0633
C -1.6717 -0.9955 1.7510
H -1.3722 1.6126 -4.0311
H 1.8007 -3.2849 1.8399
O -1.6329 0.2957 -0.9436
H 2.9200 -3.6763 0.5365
C -4.3224 1.0303 -1.5422
C -0.0573 0.8362 0.8808
H 0.8491 1.9229 2.5132
H -0.0218 -2.2364 2.3305
H 3.4149 0.8109 -0.2896
C 2.0400 -0.4841 1.5324
H 1.8332 3.8391 1.0906
H -0.2944 1.8515 -1.0151
H -0.1889 2.8704 1.4893
H 3.5832 -1.3612 0.3041
H -1.6386 2.0625 0.1170
H 3.0278 0.8232 -2.0101
H 1.7923 -0.8822 -1.2760
C 2.9979 -1.6228 1.1879
H 1.5538 -0.7012 2.4856
C -2.0955 -0.3559 -3.2404
C -1.1553 0.8506 -3.2989
H -1.1103 -3.0117 1.1960
H -0.4161 -1.5253 -0.6067
C 0.2371 -1.6449 0.2552
C -0.6310 -2.0604 1.4413
H 0.7803 -3.4968 -0.3985
H -2.2541 -1.2805 2.6292
H -4.6511 0.1454 -2.0925
C 0.6042 2.1188 1.4662
C -2.1123 0.6876 -2.1805
H -2.9217 -0.3703 -3.9352
C 1.8573 2.7741 0.8595
N 1.2472 -2.6420 -0.1272
S 2.1269 2.6877 -0.9209

**COC1(OC[C@@]23CCC[C@@H]4NCCC[C@]42NCSCC3)CC1, C17H30N2O2S**

Rotational constants (GHz): 0.376, 0.203, 0.170

52
COC1(OC[C@@]23CCC[C@@H]4NCCC[C@]42NCSCC3)CC1
H -2.6399 3.0289 1.4878
H 0.2797 -2.4708 1.0575
H -1.1314 2.3548 -0.3313
N -2.5040 -0.0280 -1.1409
H -3.5526 -0.9726 2.1462
H 5.3011 -1.1161 1.1010
C -1.8414 -2.1907 0.7705
C -3.1799 1.0375 2.0933
H 4.6346 2.3767 -0.3494
C -2.4390 0.4799 -2.4828
C -1.8582 -0.7031 1.0598
S -1.6940 2.1157 -2.8099
C -0.0998 -1.8081 -0.9606
H 1.4536 0.2051 -2.1360
H -0.4660 -3.6791 0.0309
H 3.7216 -0.4588 2.9474
H -3.3919 0.1563 -0.6998
H 0.3648 2.4314 -1.6040
H 4.0861 -2.3510 0.4972
H -2.1108 -2.7320 1.6818
H -1.9355 -0.2257 -3.1397
C 4.2755 1.3584 -0.4606
H -1.1319 -0.5054 1.8638
C 1.0374 0.0784 0.2743
H -2.4881 1.0891 2.9490
C -0.0643 -0.2858 -0.7308
N -3.1924 -0.2904 1.4919
H -4.1806 1.2694 2.4574
C 3.2725 -0.3255 0.7957
C 0.0586 1.7749 -2.4187
H -0.0086 -0.3051 -2.9040
O 3.7029 0.9901 0.7852
H 2.5054 -1.6902 2.3380
C 0.3679 0.3202 -2.0961
H 3.5360 1.3160 -1.2617
C 4.2683 -1.4095 0.9912
H -3.5035 2.1150 0.2652
O 2.2366 -0.6091 -0.0779
H -2.5964 -2.4112 0.0146
H -0.8447 -2.0039 -1.7355
H 0.7703 -0.1942 1.2975
H 0.8696 -2.1199 -1.3488
C -1.4460 0.1833 -0.1563
C 3.3102 -1.0063 2.1141
H -3.4567 0.5841 -2.8567
C -0.4690 -2.6154 0.2728
C -1.4060 1.6265 0.4228
C -2.7391 2.0388 1.0408
H 5.1091 0.6995 -0.7127
H 1.2263 1.1538 0.2557
H -0.6477 1.6600 1.2096
H 0.6313 2.0639 -3.2988

**COC1(OC[C@@]23CCC[C@H]4NCCC[C@@]42NCSCC3)CC1, C17H30N2O2S**

Rotational constants (GHz): 0.433, 0.216, 0.170

52
COC1(OC[C@@]23CCC[C@H]4NCCC[C@@]42NCSCC3)CC1
H 2.8160 2.7762 -1.6083
H 3.1393 -0.8581 -3.5968
H -3.3979 -2.0275 3.2697
C 1.2411 1.5060 -1.4015
O -1.9851 0.0134 1.3087
C -1.0311 2.2317 -0.7780
H 2.6234 1.4948 -3.6399
H -1.4277 2.9093 -1.5353
H -1.8899 -1.7263 -0.2967
H 2.7547 -2.1186 -0.5012
C -0.0583 -2.8679 -0.3448
N 1.9664 -0.2419 0.1773
C 0.4749 2.5139 -0.5773
H -4.0799 0.4482 3.8440
O -1.7511 -0.7860 3.4928
C -0.4120 -0.2214 -0.4850
C -2.3067 -2.0618 3.2188
H -2.3588 0.5449 -1.0160
C 2.3540 -1.6219 0.3891
C -1.3156 0.7833 -1.2184
H 0.7163 3.5201 -0.9280
C 2.9056 -0.3879 -2.6405
H -1.9236 -2.7366 3.9779
C 1.0646 0.0248 -0.9495
S 1.0824 -2.7300 1.0570
H 0.5166 -3.2560 -1.1842
H -1.1723 0.6750 -2.2964
H 4.2106 1.3135 -2.8749
H -0.7256 -3.6762 -0.0429
H 1.4048 -1.8237 -2.1099
H -2.0172 2.3809 2.5414
C -2.2487 1.5699 3.2155
H 3.6037 -0.7970 -1.9082
C -2.2472 0.1961 2.6528
H 0.7849 1.5533 -2.4024
C -0.9114 -1.6509 -0.7711
H -0.1890 1.0290 1.3059
C -3.5593 0.8166 2.9734
H 0.7740 2.4646 0.4686
H -4.1733 1.1418 2.1477
C 1.4715 -0.7465 -2.2287
C 3.1468 1.1128 -2.7503
H -1.0845 -1.7499 -1.8466
C -0.5778 0.0539 1.0221
H -0.0704 -0.6879 1.6232
H 0.7768 -0.4824 -3.0304
H 3.1331 -1.6365 1.1508
H 2.7955 0.3300 0.0546
H -2.0055 -2.4173 2.2326
N 2.6659 1.7779 -1.5395
H -1.5779 2.4387 0.1413
H -1.9254 1.6900 4.2376

**CO[C@@]1(OCCBr)CC[C@@H](S)[C@@]1(/C=N/c1cnc[nH]1)N(N)C(N)=O, C13H21BrN6O3S**

Rotational constants (GHz): 0.227, 0.111, 0.093

45
CO[C@@]1(OCCBr)CC[C@@H](S)[C@@]1(/C=N/c1cnc[nH]1)N(N)C(N)=O
H -0.0921 -2.6767 1.2368
C 1.8826 -0.8579 -1.7680
H 2.8443 1.0920 -2.0567
H -0.4493 -1.1930 -2.9822
N -1.2425 -0.0891 -1.5407
H 3.7147 -0.3348 2.0034
H -3.1816 -0.4669 -3.0177
H 1.6098 0.7219 -3.2338
H -2.8574 0.8284 2.0431
C -2.7723 2.0941 3.7663
O 1.5007 -0.8737 0.6500
H -3.6492 1.7730 4.3009
H -0.6919 3.0893 -1.1367
C -0.0905 0.2171 -0.6869
H -0.8660 -0.1385 1.3768
Br 5.2273 -2.2751 1.6579
H 2.8698 -1.1946 -1.4607
O -2.8692 -0.0146 0.0764
H 4.1356 -0.5173 0.2874
H 2.2493 -2.3321 1.8753
C 2.5300 -1.8075 0.9618
H 2.6448 -2.5484 0.1713
C -2.5451 -0.1676 -1.1002
C -1.0346 3.1632 3.1251
C -1.2478 2.1863 2.1885
H -0.2475 3.8955 3.1437
N -2.3635 1.4978 2.6159
N -3.4571 -0.4723 -2.0542
N -0.6020 1.8775 0.9946
O 0.2838 -2.2675 -0.7692
C -0.5683 0.6411 0.6849
H -0.9030 -3.6865 0.0226
C -0.6002 -2.6749 0.2730
H -0.5988 0.4351 -3.3338
N -1.9843 3.0843 4.1175
N -1.0309 -0.3694 -2.8953
H 1.5784 -1.5079 -2.5851
H -4.4163 -0.3767 -1.7839
C 1.8719 0.6204 -2.1804
C 0.8861 -1.0187 -0.6123
C 0.8362 1.3126 -1.2807
H 1.3418 1.7552 -0.4272
C 3.8115 -1.0377 1.1831
H -1.4813 -2.0368 0.3296
S 0.0245 2.6515 -2.1803

**CO[C@@]1(OCCBr)CC[C@@H](S)[C@@]1(/C=N\c1cnc[nH]1)N(N)C(N)=O, C13H21BrN6O3S**

Rotational constants (GHz): 0.269, 0.109, 0.096

45
CO[C@@]1(OCCBr)CC[C@@H](S)[C@@]1(/C=N\c1cnc[nH]1)N(N)C(N)=O
N 1.5965 1.9279 0.1588
H 1.5031 -3.4345 2.9188
C 0.0194 -1.1823 0.0976
O -1.1395 -1.9574 -0.1087
N 1.5535 3.3876 -3.1616
C 0.8489 -1.1467 -1.1856
H -3.2501 1.2074 2.7707
H 1.0895 0.7326 1.6687
H -0.3267 3.6547 -0.5948
C 0.5557 3.9599 -2.5327
H -2.4642 -1.0967 1.3467
H -0.7295 1.5986 -1.5440
C -1.9231 1.8373 1.3626
C -0.9230 -3.3546 -0.2138
N -2.8536 2.0151 2.3284
C -0.9083 0.5739 -1.2638
C 2.0993 2.5054 -2.2513
H 2.3520 -1.9105 3.2678
C -0.4377 0.3095 0.1934
H -3.0606 1.5603 -1.2522
C 1.9244 -2.2336 1.1761
H -1.3230 -0.9448 2.5009
H -3.3226 2.8993 2.3340
H 1.1112 -2.1371 -1.5479
C 2.2472 -2.7291 2.5638
N 0.4188 3.4949 -1.2595
C -0.0778 -0.3916 -2.1438
N -1.4245 0.5658 1.2413
O -1.5186 2.7548 0.6495
H 0.4811 0.1586 -2.8966
O 0.6548 -1.5980 1.2818
H -0.0920 4.7170 -2.9390
H 2.6877 -1.5291 0.8410
H 1.7727 -0.5952 -1.0170
N -2.0447 -0.4435 1.9975
H 1.8894 -3.0714 0.4778
H -0.2940 -3.6078 -1.0687
Br 3.9417 -3.6645 2.5218
H -0.7366 -1.0923 -2.6532
H 2.9634 1.9075 -2.4815
H -1.9024 -3.7999 -0.3579
C 1.3873 2.5419 -1.0825
C 0.8205 1.0623 0.6670
S -2.6890 0.3003 -1.5084
H -0.4769 -3.7519 0.6986